# Calculated reaction thermochemistry (isolated molecules, 298.15 K, ±0.02 eV)

| reaction | type | reaction enthalpy (eV) | ΔG (eV) | log10 K |
| --- | --- | --- | --- | --- |
| CC(C#N)=[N+]=[N-] + O (water) -> CC(=[N+]=[N-])C(N)=O | addition of water to the C≡N bond | -0.977 | -0.465 | 7.9 |
| CC(C#N)=[N+]=[N-] + C (methane) -> C#N (hydrogen cyanide) + CC(C)=[N+]=[N-] | exchange of groups with methane | 0.385 | 0.384 | -6.5 |
| CC(C#N)=[N+]=[N-] + O (water) -> CC(O)C#N + N#N (nitrogen) | exchange of diazo nitrogen for water | -2.444 | -2.375 | 40.2 |
| CC(C#N)=[N+]=[N-] + C (methane) -> CC (ethane) + N#CC=[N+]=[N-] | exchange of groups with methane | 0.189 | 0.192 | -3.3 |
| CC(C#N)=[N+]=[N-] + ClCl (chlorine) -> N#CC(CCl)=[N+]=[N-] + Cl (hydrogen chloride) | chlorination of a saturated carbon | -1.126 | -1.086 | 18.4 |